**Conformers, calculated (gas phase, atoms numbered as in the SMILES, hydrogens last, from a machine-learned potential, ±0.4 kJ/mol)**

**COC(=O)c1nnncc1/C(O)=C\C=C/c1ccc2cn[nH]c2c1**

conformer: shape | relative energy (kJ/mol)
1: C1-O2-C3-O4 3°; O2-C3-C5-N6 15°; C9-C10-C11-O12 122°; C10-C11-O12-H29 50°; C11-C13-C14-C15 -47°; hydrogen bond O12-H···O4 1.77 Å | 0.0
2: C1-O2-C3-O4 -1°; O2-C3-C5-N6 -39°; C9-C10-C11-O12 -123°; C10-C11-O12-H29 -42°; C11-C13-C14-C15 -172°; hydrogen bond O12-H···O4 1.79 Å | 12.2
3: C1-O2-C3-O4 -1°; O2-C3-C5-N6 50°; C9-C10-C11-O12 43°; C10-C11-O12-H29 -174°; C11-C13-C14-C15 -156° | 13.6
4: C1-O2-C3-O4 2°; O2-C3-C5-N6 -130°; C9-C10-C11-O12 39°; C10-C11-O12-H29 -172°; C11-C13-C14-C15 -163° | 22.3

**COC(=O)c1nnncc1/C(O)=C\C=C\c1ccc2cn[nH]c2c1**

1: C1-O2-C3-O4 -1°; O2-C3-C5-N6 -37°; C9-C10-C11-O12 -121°; C10-C11-O12-H29 -44°; C11-C13-C14-C15 -178°; hydrogen bond O12-H···O4 1.80 Å | 0.0
2: C1-O2-C3-O4 -2°; O2-C3-C5-N6 -37°; C9-C10-C11-O12 -121°; C10-C11-O12-H29 -43°; C11-C13-C14-C15 -177°; hydrogen bond O12-H···O4 1.81 Å | 1.9
3: C1-O2-C3-O4 -1°; O2-C3-C5-N6 -38°; C9-C10-C11-O12 -120°; C10-C11-O12-H29 -43°; C11-C13-C14-C15 -179°; hydrogen bond O12-H···O4 1.82 Å | 2.0
4: C1-O2-C3-O4 1°; O2-C3-C5-N6 39°; C9-C10-C11-O12 121°; C10-C11-O12-H29 42°; C11-C13-C14-C15 177°; hydrogen bond O12-H···O4 1.81 Å | 2.3

**COC(=O)c1nnnn1CCC[C@H]1C[C@H]2c3ocnc3N[C@@H]12**

1: C1-O2-C3-O4 0°; O2-C3-C5-N6 16°; N8-N9-C10-C11 -82°; N9-C10-C11-C12 -60°; C10-C11-C12-C13 -174° | 0.0
2: C1-O2-C3-O4 0°; O2-C3-C5-N6 2°; N8-N9-C10-C11 97°; N9-C10-C11-C12 -55°; C10-C11-C12-C13 -60° | 8.0
3: C1-O2-C3-O4 0°; O2-C3-C5-N6 4°; N8-N9-C10-C11 96°; N9-C10-C11-C12 178°; C10-C11-C12-C13 175° | 8.4
4: C1-O2-C3-O4 0°; O2-C3-C5-N6 -1°; N8-N9-C10-C11 99°; N9-C10-C11-C12 177°; C10-C11-C12-C13 -56° | 8.5
5: C1-O2-C3-O4 0°; O2-C3-C5-N6 7°; N8-N9-C10-C11 95°; N9-C10-C11-C12 178°; C10-C11-C12-C13 -178° | 9.1

**COC(=O)c1nnnn1CCC[C@H]1C[C@@H]2c3ocnc3N[C@H]12**

1: C1-O2-C3-O4 0°; O2-C3-C5-N6 2°; N8-N9-C10-C11 -102°; N9-C10-C11-C12 65°; C10-C11-C12-C13 63° | 0.0
2: C1-O2-C3-O4 0°; O2-C3-C5-N6 0°; N8-N9-C10-C11 98°; N9-C10-C11-C12 -56°; C10-C11-C12-C13 -58° | 3.8
3: C1-O2-C3-O4 -1°; O2-C3-C5-N6 -4°; N8-N9-C10-C11 100°; N9-C10-C11-C12 -63°; C10-C11-C12-C13 173° | 7.2
4: C1-O2-C3-O4 0°; O2-C3-C5-N6 0°; N8-N9-C10-C11 -96°; N9-C10-C11-C12 56°; C10-C11-C12-C13 63° | 13.0

**COC(=O)c1nnnn1CN**

1: C1-O2-C3-O4 1°; O2-C3-C5-N6 11°; N8-N9-C10-N11 104°; N9-C10-N11-H17 -59° | 0.0
2: C1-O2-C3-O4 -1°; O2-C3-C5-N6 -1°; N8-N9-C10-N11 -108°; N9-C10-N11-H17 140° | 9.5
3: C1-O2-C3-O4 0°; O2-C3-C5-N6 0°; N8-N9-C10-N11 1°; N9-C10-N11-H17 61° | 10.7
4: C1-O2-C3-O4 -1°; O2-C3-C5-N6 163°; N8-N9-C10-N11 -97°; N9-C10-N11-H17 61° | 12.9

**COC(=O)c1nnno1**

1: C1-O2-C3-O4 0°; O2-C3-C5-N6 1° | 0.0
2: C1-O2-C3-O4 174°; O2-C3-C5-N6 -38° | 30.0